Proton affinities (computed, gas phase, 298.15 K, machine-learned potential, ±2 kJ/mol)

C=CC(N)NC=CCl

ion formed: atom | proton affinity (kJ/mol)
C=CC([NH3+])NC=CCl: N | 915
C=CC(N)[NH2+]C=CCl: N | 908

C=CC(NC=CBr)c1ccc(N)cc1

C=CC([NH2+]C=CBr)c1ccc(N)cc1: N | 927
C=CC(NC=CBr)c1ccc([NH3+])cc1: N | 882

C=CC(NC=CC#CC)C(F)(F)F

C=CC([NH2+]C=CC#CC)C(F)(F)F: N | 879

C=CC(NC=CC#N)C(=C)C

C=CC(NC=CC#[NH+])C(=C)C: N | 883
C=CC([NH2+]C=CC#N)C(=C)C: N | 861

C=CC(NC=CC(=O)OC)OC

C=CC(NC=CC(=[OH+])OC)OC: O | 903
C=CC([NH2+]C=CC(=O)OC)OC: N | 898

C=CC(NC=CC(C)(C)C)S(C)=O

C=CC([NH2+]C=CC(C)(C)C)S(C)=O: N | 926
C=CC(NC=CC(C)(C)C)S(C)=[OH+]: O | 919

C=CC(NC=CC(C)(C)C)[N+](=O)[O-]

C=CC([NH2+]C=CC(C)(C)C)[N+](=O)[O-]: N | 870

C=CC(NC=CC(C)=O)C(F)F

C=CC(NC=CC(C)=[OH+])C(F)F: O | 924
C=CC([NH2+]C=CC(C)=O)C(F)F: N | 884

C=CC(NC=CC(N)=O)B(O)O

C=CC(NC=CC(N)=[OH+])B(O)O: O | 948
C=CC([NH2+]C=CC(N)=O)B(O)O: N | 942

C=CC(NC=CC(N)=O)C(C)C

C=CC(NC=CC(N)=[OH+])C(C)C: O | 933
C=CC([NH2+]C=CC(N)=O)C(C)C: N | 921

C=CC(NC=CC)[Si](C)(C)C

C=CC([NH2+]C=CC)[Si](C)(C)C: N | 945

C=CC(NC=CC)c1ccco1

C=CC([NH2+]C=CC)c1ccco1: N | 940